## Bond dissociation enthalpies (calculated, isolated molecules, 298.15 K, ±0.02 eV)

### SC1C=C1Br

| bond | radicals formed | bond dissociation enthalpy (eV) |
| --- | --- | --- |
| C-Br | SC1[C]=C1 + [Br] | 3.228 |
| C-S | [SH] + BrC1=C[CH]1 | 3.294 |
| S-H | [S]C1C=C1Br + [H] | 3.682 |
| C-H | S[C]1C=C1Br + [H] | 4.166 |
| C-H | SC1[C]=C1Br + [H] | 4.677 |

### CCC(C)C(C)(C)C

| bond | radicals formed | bond dissociation enthalpy (eV) |
| --- | --- | --- |
| C-C | C[CH]CC + C[C](C)C | 3.522 |
| C-C | CCC(C)[C](C)C + [CH3] | 3.657 |
| C-C | [CH2]C + C[CH]C(C)(C)C | 3.662 |
| C-C | CC[CH]C(C)(C)C + [CH3] | 3.715 |
| C-C | [CH3] + [CH2]C(C)C(C)(C)C | 3.801 |
| C-H | CC[C](C)C(C)(C)C + [H] | 4.178 |
| C-H | C[CH]C(C)C(C)(C)C + [H] | 4.216 |
| C-H | [CH2]C(CC)C(C)(C)C + [H] | 4.336 |
| C-H | [CH2]CC(C)C(C)(C)C + [H] | 4.353 |
| C-H | [CH2]C(C)(C)C(C)CC + [H] | 4.420 |

### NC(=O)C1CCOC1=O

| bond | radicals formed | bond dissociation enthalpy (eV) |
| --- | --- | --- |
| C-C | N[C]=O + O=C1[CH]CCO1 | 3.659 |
| C-H | NC(=O)[C]1CCOC1=O + [H] | 3.890 |
| C-H | NC(=O)C1C[CH]OC1=O + [H] | 4.240 |
| C-H | NC(=O)C1[CH]COC1=O + [H] | 4.326 |
| C-N | [NH2] + O=[C]C1CCOC1=O | 4.524 |
| N-H | [NH]C(=O)C1CCOC1=O + [H] | 4.987 |

### C=Cc1csc(SC)n1

| bond | radicals formed | bond dissociation enthalpy (eV) |
| --- | --- | --- |
| C-S | C=Cc1csc([S])n1 + [CH3] | 2.945 |
| C-S | C=Cc1cs[c]n1 + C[S] | 3.771 |
| C-H | [CH2]Sc1nc(C=C)cs1 + [H] | 4.142 |
| C-H | C=[C]c1csc(SC)n1 + [H] | 4.605 |
| C-H | [CH]=Cc1csc(SC)n1 + [H] | 4.882 |
| C-H | C=Cc1[c]sc(SC)n1 + [H] | 5.140 |
| C-C | [CH]=C + CSc1n[c]cs1 | 5.200 |